Computed geometry (isolated molecules, Å, at the energy minimum)

15
C6H7ClO
H 0.0408 -2.4940 -2.0505
Cl -1.4474 0.6579 3.3800
C 0.8049 -0.8757 -0.8322
C 0.3957 1.5468 0.0656
C -0.2436 2.0122 1.2631
H -1.0136 -1.0782 -1.9925
C -0.6357 0.8915 1.9097
C 0.3415 0.1922 0.0875
H 0.8409 2.1463 -0.7082
H -0.9188 -2.1652 -0.6076
O -0.2981 -0.2269 1.2275
H 1.3682 -0.3973 -1.6328
C -0.3421 -1.7040 -1.4069
H -0.3913 3.0227 1.5958
H 1.4985 -1.5282 -0.2985
SMILES: CCc1ccc(Cl)o1

21
C8H10O3
H -2.0093 2.0892 1.5666
H 3.2721 -0.2775 -2.8182
H 0.3629 2.1017 2.4144
H -0.7088 -2.4719 -0.7683
H -0.7993 2.4283 3.7008
O 0.8765 -2.1644 -2.5340
H 2.0234 0.4640 -3.8074
C 0.0251 -0.4334 -0.6284
C 1.3277 -1.0567 -2.4881
H -2.2111 -1.6535 1.3923
C -1.5884 1.2240 2.0830
C -0.4508 1.6743 2.9969
O -0.2156 0.6240 0.1719
H -2.3930 0.7803 2.6688
C -1.4925 -1.0742 0.8398
C 2.3707 -0.4793 -3.3933
O 0.9564 -0.1210 -1.5671
C -0.7148 -1.5143 -0.2888
H 2.5876 -1.1868 -4.1847
H -0.0558 0.8318 3.5623
C -1.1629 0.2156 1.0816
SMILES: CCc1ccc(OC(C)=O)o1

26
C12H12O2
C -1.5375 0.0683 0.7801
C -3.0662 1.2929 2.1981
H -2.4242 1.5781 4.2285
C -2.7390 0.7476 0.9634
C 2.3443 0.1061 -2.4854
C -0.9787 0.4835 3.0973
H 1.8228 -2.8413 -2.0689
O 0.5367 -0.7320 1.7787
H 0.7201 -3.2745 0.4270
C 1.0246 -2.3444 -0.0163
C -0.6694 -0.0554 1.8554
H 2.6876 -0.5344 -3.2973
H 3.2184 0.6398 -2.1070
H 0.4493 0.5910 -3.4152
H -3.9994 1.8205 2.3294
C 0.9418 -1.1252 0.5585
C 1.8086 -0.7741 -1.4178
H 1.7404 1.7421 -3.7710
H 0.9633 1.7467 -2.1871
C 1.5974 -2.1094 -1.3135
C 1.3114 1.1084 -2.9968
H -3.4192 0.8477 0.1295
H -0.2767 0.3679 3.9099
O 1.4090 -0.1515 -0.2619
H -1.2845 -0.3553 -0.1812
C -2.1807 1.1569 3.2636
SMILES: CCc1ccc(Oc2ccccc2)o1

18
C6H10OSi
C -0.0547 1.5662 -0.6642
H -0.1704 2.6333 -0.5949
H 0.4664 0.9043 2.8237
H -1.5413 1.8109 1.6430
Si 1.0773 -2.0395 -2.2000
C -0.4269 0.2926 2.7082
H -2.1744 0.1852 1.4486
C -0.5173 0.6550 0.2308
C 0.4985 -0.4961 -1.3624
H -0.1134 -0.7401 2.5689
O -0.1917 -0.6020 -0.1742
H 1.9169 -2.8440 -1.2933
C -1.2537 0.7679 1.5152
H -0.0615 -2.8668 -2.6405
H 1.0886 1.2109 -2.5711
C 0.6014 0.8223 -1.6932
H 1.8630 -1.6132 -3.3721
H -1.0069 0.3531 3.6275
SMILES: CCc1ccc([SiH3])o1

27
C12H12ClNO
H -1.5924 3.0005 1.2750
H -3.1984 2.8879 0.5234
H 2.3214 0.1595 -1.7055
C 0.8567 -1.5688 0.2711
C -2.2265 2.4074 0.6054
H -2.5047 4.0646 -1.3798
N -1.6546 2.2929 -0.7285
H -0.5435 -3.6141 2.6047
C 0.1626 -3.2490 1.8738
C 2.2195 -3.5383 0.6421
H 0.8951 2.4288 -2.2153
C 1.9944 -2.3353 -0.0069
C 0.6180 1.6173 -1.5685
H -0.7773 4.2093 -0.9924
C 0.6382 -0.3070 -0.4104
O -0.5298 0.3606 -0.1169
H 3.0981 -4.1275 0.4248
H 2.7105 -1.9890 -0.7390
C -1.5448 3.5566 -1.4274
H -1.2998 3.3766 -2.4719
C -0.5239 1.5137 -0.8285
H -0.9395 -1.4662 1.4420
C -0.0550 -2.0442 1.2181
C 1.3612 0.4245 -1.2989
Cl 1.5763 -5.4919 2.3950
H -2.3612 1.4193 1.0326
C 1.2992 -3.9883 1.5818
SMILES: CN(C)c1ccc(-c2ccc(Cl)cc2)o1

17
C6H8BrNO
C 1.7702 0.3845 -1.8230
H -2.8235 -0.5921 0.6705
H -0.1795 -0.7055 -2.1438
O 1.2548 0.9742 0.2778
H -2.2385 -0.2195 -0.9537
C 0.2040 0.2676 -0.2298
C -0.6011 -0.1943 1.9766
Br 3.7676 1.9033 -0.2994
C 0.4633 -0.1268 -1.5070
N -0.8960 0.1589 0.5937
H 0.1495 0.4802 2.3749
C -1.9595 -0.6348 0.0122
H -1.6709 -1.6850 -0.1239
H -0.2386 -1.2252 2.0669
H -1.5119 -0.0881 2.5611
H 2.3197 0.2765 -2.7400
C 2.1904 1.0261 -0.7132
SMILES: CN(C)c1ccc(Br)o1